# Reaction enthalpies from bond strengths, computed (gas phase, 298.15 K, bond dissociation enthalpies in kJ/mol, from a machine-learned potential, ±2 kJ/mol)

Fc1ccccc1C(F)F + ClCl -> Cl + Fc1ccccc1C(F)(F)Cl
Broken: H-C in Fc1ccccc1C(F)F 401, Cl-Cl in ClCl 242
Formed: H-Cl in Cl 431, C-Cl in Fc1ccccc1C(F)(F)Cl 330
ΔH = 643 - 761 = -118 kJ/mol

O=CCC=CC(=O)CC=O + Cl -> O=CCC(=O)C=CC(Cl)C=O + [H][H]
Broken: C-H in O=CCC=CC(=O)CC=O 336, Cl-H in Cl 431
Formed: C-Cl in O=CCC(=O)C=CC(Cl)C=O 252, H-H in [H][H] 435
ΔH = 767 - 687 = 80 kJ/mol

C#Cc1ccc(C(F)(F)F)cn1 + CCl -> CC(F)(F)F + C#Cc1ccc(Cl)cn1
Broken: C-C in C#Cc1ccc(C(F)(F)F)cn1 459, C-Cl in CCl 350
Formed: C-C in CC(F)(F)F 430, C-Cl in C#Cc1ccc(Cl)cn1 405
ΔH = 809 - 835 = -26 kJ/mol

Cc1cccc(C(=O)OCCO)c1 + [H][H] -> COC(=O)c1cccc(C)c1 + CO
Broken: C-C in Cc1cccc(C(=O)OCCO)c1 365, H-H in [H][H] 435
Formed: C-H in COC(=O)c1cccc(C)c1 415, C-H in CO 402
ΔH = 800 - 817 = -17 kJ/mol

CSC1CN(CO)CCO1 + N -> CSC1CN(N)CCO1 + CO
Broken: N-C in CSC1CN(CO)CCO1 343, N-H in N 449
Formed: N-N in CSC1CN(N)CCO1 267, C-H in CO 402
ΔH = 792 - 669 = 123 kJ/mol